# Calculated bond dissociation enthalpy by substituent (gas phase, 298.15 K, from a machine-learned potential, ±0.6 kcal/mol)

substituent	molecule	product	bond dissociation enthalpy (kcal/mol)
tert-butyl	CC(C)(C)c1cccc(NCC#N)c1	CC(C)(C)c1[c]ccc(NCC#N)c1 + [H]	112.4
isopropyl	CC(C)c1cccc(NCC#N)c1	CC(C)c1[c]ccc(NCC#N)c1 + [H]	113.3
ethyl	CCc1cccc(NCC#N)c1	CCc1[c]ccc(NCC#N)c1 + [H]	113.7
methyl	Cc1cccc(NCC#N)c1	Cc1[c]ccc(NCC#N)c1 + [H]	113.7
phenyl	N#CCNc1cccc(-c2ccccc2)c1	N#CCNc1cc[c]c(-c2ccccc2)c1 + [H]	113.7
methoxy	COc1cccc(NCC#N)c1	COc1[c]ccc(NCC#N)c1 + [H]	113.8
mercapto	N#CCNc1cccc(S)c1	N#CCNc1cc[c]c(S)c1 + [H]	114.0
amino	N#CCNc1cccc(N)c1	N#CCNc1cc[c]c(N)c1 + [H]	114.4
ethynyl	C#Cc1cccc(NCC#N)c1	C#Cc1[c]ccc(NCC#N)c1 + [H]	115.1
trifluoromethyl	N#CCNc1cccc(C(F)(F)F)c1	N#CCNc1cc[c]c(C(F)(F)F)c1 + [H]	115.2
cyano	N#CCNc1cccc(C#N)c1	N#CCNc1cc[c]c(C#N)c1 + [H]	115.7
nitro	N#CCNc1cccc([N+](=O)[O-])c1	N#CCNc1cc[c]c([N+](=O)[O-])c1 + [H]	116.6